Calculated bond strengths (isolated molecules, 298.15 K, some bonds left out, ±0.03 eV):

**N#Cc1cccc(NC(N)=O)c1**

bond: radicals formed; bond dissociation enthalpy (eV)
C-C: [C]#N + NC(=O)Nc1c[c]ccc1; 5.797
C-H: N#Cc1[c]ccc(NC(N)=O)c1 + [H]; 5.002
C-H: N#Cc1[c]c(NC(N)=O)ccc1 + [H]; 4.976
C-H: N#Cc1cc[c]c(NC(N)=O)c1 + [H]; 4.925
C-H: N#Cc1c[c]cc(NC(N)=O)c1 + [H]; 4.911
N-H: N#Cc1cccc(NC([NH])=O)c1 + [H]; 4.651
C-N: N#Cc1c[c]ccc1 + [NH]C(N)=O; 4.614
C-N: N#Cc1cccc(N[C]=O)c1 + [NH2]; 4.214
N-H: N#Cc1cccc([N]C(N)=O)c1 + [H]; 4.070
C-N: N#Cc1cccc([NH])c1 + N[C]=O; 3.573

**N#Cc1ccccc1B(O)OCSc1ccccc1**

B-O: N#Cc1ccccc1[B]OCSc1ccccc1 + [OH]; 6.564
B-O: N#Cc1ccccc1[B]O + [O]CSc1ccccc1; 6.002
C-C: [C]#N + OB(OCSc1ccccc1)c1[c]cccc1; 5.791
C-B: N#Cc1[c]cccc1 + O[B]OCSc1ccccc1; 5.347
O-H: N#Cc1ccccc1B([O])OCSc1ccccc1 + [H]; 5.068
C-H: N#Cc1[c]cccc1B(O)OCSc1ccccc1 + [H]; 4.953
C-H: N#Cc1ccc[c]c1B(O)OCSc1ccccc1 + [H]; 4.926
C-H: N#Cc1ccccc1B(O)OCSc1[c]cccc1 + [H]; 4.914
C-H: N#Cc1c[c]ccc1B(O)OCSc1ccccc1 + [H]; 4.913
C-H: N#Cc1ccccc1B(O)OCSc1cc[c]cc1 + [H]; 4.894
C-H: N#Cc1cc[c]cc1B(O)OCSc1ccccc1 + [H]; 4.891
C-H: N#Cc1ccccc1B(O)OCSc1c[c]ccc1 + [H]; 4.880
C-H: N#Cc1ccccc1B(O)O[CH]Sc1ccccc1 + [H]; 4.032
C-O: N#Cc1ccccc1B([O])O + [CH2]Sc1ccccc1; 3.836
C-S: N#Cc1ccccc1B(O)OC[S] + [c]1ccccc1; 3.770